**Computed conformers of OCCN1CNCCC[C@@H](B(O)O)C1 (isolated molecules, atoms numbered as in the SMILES, hydrogens last, ±0.1 kcal/mol)**

conformer: shape | ΔE (kcal/mol)
1: H15-O1-C2-C3 -58°; O1-C2-C3-N4 63°; C2-C3-N4-C5 -156°; C9-C10-B11-O12 -149°; C10-B11-O12-H30 4°; hydrogen bond O1-H···O13 2.25 Å | 0.00
2: H15-O1-C2-C3 -29°; O1-C2-C3-N4 52°; C2-C3-N4-C5 -160°; C9-C10-B11-O12 11°; C10-B11-O12-H30 177°; hydrogen bond O1-H···N4 2.20 Å | 1.05
3: H15-O1-C2-C3 -40°; O1-C2-C3-N4 55°; C2-C3-N4-C5 -149°; C9-C10-B11-O12 143°; C10-B11-O12-H30 -2°; hydrogen bond O1-H···N4 2.23 Å | 2.79
4: H15-O1-C2-C3 66°; O1-C2-C3-N4 -179°; C2-C3-N4-C5 -149°; C9-C10-B11-O12 13°; C10-B11-O12-H30 -2° | 3.89
5: H15-O1-C2-C3 -60°; O1-C2-C3-N4 174°; C2-C3-N4-C5 63°; C9-C10-B11-O12 -19°; C10-B11-O12-H30 -177° | 5.84